Computed geometry (isolated molecules, Å, at the energy minimum)

24
C7H14N2O
H -1.9638 2.6723 -1.1107
H 0.5476 1.6267 -2.3455
H 0.1731 -0.5039 3.0126
C -0.2121 0.9310 -1.9571
H 0.1834 -0.0795 -2.0384
H -1.0682 -1.8645 2.8432
H -1.3873 2.7705 0.5566
H 3.1790 -2.2451 -0.1288
H -0.3519 3.3322 -0.7745
H -0.0466 -2.8864 -0.3640
C -0.0765 -1.3039 1.0750
H -1.3366 -1.7043 -0.5967
N 2.0735 -0.7596 0.0215
C -0.3397 -1.2143 2.3788
H 0.3232 1.4572 1.2770
C -1.0885 2.5719 -0.4712
H -1.4590 -2.8954 0.7079
N -0.5644 1.2229 -0.5779
C 0.9282 -0.3956 0.4604
C 0.5883 1.0566 0.2965
O 2.2976 -2.1304 0.2327
H -1.1019 1.0068 -2.5798
H 1.4743 1.5947 -0.0710
C -0.7717 -2.2600 0.1532
SMILES: C=C(C)/C(CN(C)C)=N\O

26
C8H15NO2
H -1.1993 -2.5599 2.1630
C -0.8929 1.8034 -1.8878
H -0.9493 2.5763 -2.6527
C -0.3120 -3.0415 -0.6504
H 1.9031 3.1846 0.9745
H 0.7371 -1.3466 1.2445
H -0.1806 -0.2966 2.2978
H 1.2267 2.0400 -1.5777
H 2.9016 2.1834 -0.1068
H 0.1705 -2.1667 -1.0869
N -0.4122 0.0986 0.2428
H -1.8141 1.8077 -1.3117
C 2.3894 2.2179 0.8533
H 0.3998 -3.5015 0.0361
O 1.4641 1.1474 0.9910
H -0.8196 0.8337 -2.3734
O -2.6597 -2.8765 -0.3288
C 0.4254 1.0387 0.1142
C -1.5539 -2.5994 0.0812
C -1.3714 -1.8254 1.3700
H -2.3130 -1.3223 1.5814
H 3.1139 2.0808 1.6491
C 0.3061 2.0501 -0.9895
H -0.5835 -3.7407 -1.4347
C -0.2222 -0.8317 1.3465
H 0.2458 3.0463 -0.5450
SMILES: CC/C(=N/CCC(C)=O)OC

26
C8H15NO2
H -0.0018 2.8232 -0.6097
C 1.7315 1.5816 -1.0202
C -1.3211 -1.3607 0.1034
C -0.3112 -0.3996 -0.4895
H 2.7910 1.7184 -1.2306
N 0.7224 -0.1261 0.4998
H 1.1629 3.5544 -1.7131
H -3.9370 -2.2870 0.5736
C -3.4755 -2.6810 -0.3321
H -0.8248 0.5112 -0.8055
O 2.5805 1.0413 1.0981
O -2.5063 -1.2408 -1.9612
C 1.0606 2.9409 -0.8201
H 1.5818 0.5626 2.8517
H 2.5963 -0.7227 2.1888
H -4.2335 -2.8508 -1.0902
H -0.8244 -2.2825 0.4168
C 1.6048 0.7384 0.2149
H -1.7554 -0.9404 1.0145
H 1.5161 3.4703 0.0146
H -2.9992 -3.6247 -0.0653
C -2.4410 -1.7120 -0.8455
H 1.2834 1.0609 -1.8641
C 2.5199 0.3513 2.3427
H 0.1174 -0.8448 -1.3905
H 3.3625 0.7186 2.9188
SMILES: CC/C(=N\CCC(C)=O)OC

28
C11H14O3
H -0.4991 1.0158 0.7356
H 2.9474 1.3027 1.6313
O 1.8387 1.1755 -0.1038
H 1.7209 2.5741 1.3072
H -3.7576 -0.6765 -0.6994
H -2.7697 1.0715 -2.1502
C -0.7724 0.3100 -1.9713
C -0.5104 -1.6469 -0.6097
O -0.7657 -0.9535 3.0719
C -2.1402 0.3074 -1.7154
O 1.0833 0.7608 2.0590
C -1.8758 -1.6536 -0.3493
C 0.0581 -0.6647 -1.4216
C 1.9464 1.5073 1.2474
C 1.5467 -0.6235 -1.6351
H 0.1214 -2.4059 -0.1654
H -0.3408 1.0825 -2.5939
C 2.2703 -0.1511 -0.3874
H 1.7883 0.0445 -2.4620
H 1.9212 -1.6164 -1.8914
H -2.2295 0.2197 2.3385
C -1.1509 0.0121 2.4664
H -0.5537 2.0244 2.1888
C -2.6955 -0.6733 -0.9005
H 2.0301 -0.8045 0.4536
H -2.2959 -2.4178 0.2894
H 3.3534 -0.1543 -0.5406
C -0.2693 1.0336 1.8080
SMILES: O=CCOCOCCc1ccccc1

28
C13H12N2O
C -1.6832 1.5825 -0.0393
N 3.9157 -3.0367 -0.3237
N 1.1183 0.8797 1.2635
C -2.0307 0.4270 0.6543
H -2.2185 2.9756 -1.5652
H 1.6629 -1.2250 -2.0496
H 4.4480 -2.7580 1.6421
H 0.6797 0.5483 -0.7318
H -0.4573 1.8285 2.1872
H -4.9809 -0.2453 -0.8923
C -2.5136 2.0764 -1.0441
C 0.2125 1.9962 1.3418
C 2.9688 -1.3151 1.0655
C -4.0598 0.2660 -0.6544
H -4.3359 1.8089 -2.1251
H 2.9221 -0.8244 2.0264
H -1.3840 0.0170 1.4159
C 2.1693 -0.8695 0.0142
C 3.8151 -2.3904 0.8452
C 2.2640 -1.5327 -1.2043
C -3.2250 -0.2205 0.3408
C -3.6949 1.4182 -1.3476
H 0.8082 2.8851 1.5403
C 3.1455 -2.6025 -1.3213
H 3.2368 -3.1344 -2.2594
C 1.2448 0.2659 0.1583
O -0.5363 2.2973 0.1819
H -3.4916 -1.1182 0.8806
SMILES: C(=N\COc1ccccc1)/c1ccncc1

28
C9H17NO
H -0.5417 -1.6754 -2.8841
H 1.6512 -0.4350 -3.0578
H -1.1011 -1.4468 1.7734
C -0.9498 -0.4203 2.1175
H -2.2027 -0.8099 -1.1914
H -0.8369 -1.6102 -0.4459
H -0.7551 0.0680 -2.9882
H -1.4603 -0.3364 3.0779
C 1.1138 -0.5221 -2.1140
H 1.2070 -1.2409 0.5543
C -1.1266 -0.7302 -1.0250
N 1.3960 0.6795 -1.3282
H 0.9809 -0.8779 2.9790
H -1.1969 1.3957 -0.8233
C -1.5590 0.5643 1.1234
C 0.6659 0.7560 -0.0625
H 0.6838 0.8352 2.7212
H -1.4918 1.5707 1.5397
H 2.3242 0.0152 1.0514
C 1.2638 -0.2237 0.9463
H 1.5343 -1.3831 -1.5917
C 0.5420 -0.1567 2.2882
H 1.1025 1.4890 -1.8667
C -0.8439 0.5460 -0.2291
H 1.7717 2.2546 0.4096
C -0.3764 -0.7369 -2.3513
H -2.6190 0.3463 0.9721
O 0.8243 2.0848 0.4055
SMILES: O[C@@]12CCCC[C@@H]1CCCN2